**Bond lengths and angles, computed (gas phase, atoms numbered as in the SMILES, hydrogens last)**

O=C(O)[C@H]1C[C@@H](c2ccccc2)CO1

{"bond": "O1=C2", "length_angstrom": 1.199}
{"bond": "C2-O3", "length_angstrom": 1.338}
{"bond": "C2-C4", "length_angstrom": 1.520}
{"bond": "C4-C5", "length_angstrom": 1.528}
{"bond": "C5-C6", "length_angstrom": 1.530}
{"bond": "C6-C7", "length_angstrom": 1.504}
{"bond": "C7:C8", "length_angstrom": 1.393}
{"bond": "C8:C9", "length_angstrom": 1.391}
{"bond": "C9:C10", "length_angstrom": 1.389}
{"bond": "C10:C11", "length_angstrom": 1.391}
{"bond": "C11:C12", "length_angstrom": 1.389}
{"bond": "C6-C13", "length_angstrom": 1.524}
{"bond": "C13-O14", "length_angstrom": 1.433}
{"bond": "O14-C4", "length_angstrom": 1.434}
{"bond": "C12:C7", "length_angstrom": 1.397}

{"angle": "O1-C2-O3", "value_degrees": 123.1}
{"angle": "O1-C2-C4", "value_degrees": 122.3}
{"angle": "O3-C2-C4", "value_degrees": 114.6}
{"angle": "C2-C4-C5", "value_degrees": 112.3}
{"angle": "C2-C4-O14", "value_degrees": 110.4}
{"angle": "C5-C4-O14", "value_degrees": 106.6}
{"angle": "C4-C5-C6", "value_degrees": 102.0}
{"angle": "C5-C6-C7", "value_degrees": 115.8}
{"angle": "C5-C6-C13", "value_degrees": 100.5}
{"angle": "C7-C6-C13", "value_degrees": 114.7}
{"angle": "C6-C7-C8", "value_degrees": 120.0}
{"angle": "C6-C7-C12", "value_degrees": 121.4}
{"angle": "C8-C7-C12", "value_degrees": 118.6}
{"angle": "C7-C8-C9", "value_degrees": 120.9}

CSC=C=CS

{"bond": "C1-S2", "length_angstrom": 1.795}
{"bond": "S2-C3", "length_angstrom": 1.755}
{"bond": "C3=C4", "length_angstrom": 1.310}
{"bond": "C4=C5", "length_angstrom": 1.307}
{"bond": "C5-S6", "length_angstrom": 1.767}

{"angle": "C1-S2-C3", "value_degrees": 100.0}
{"angle": "S2-C3-C4", "value_degrees": 125.6}
{"angle": "C3-C4-C5", "value_degrees": 176.9}
{"angle": "C4-C5-S6", "value_degrees": 125.8}

C=CC(C=C)C[C@H](C=C)[C@H]1CO1

{"bond": "C1=C2", "length_angstrom": 1.332}
{"bond": "C2-C3", "length_angstrom": 1.502}
{"bond": "C3-C4", "length_angstrom": 1.503}
{"bond": "C4=C5", "length_angstrom": 1.331}
{"bond": "C3-C6", "length_angstrom": 1.537}
{"bond": "C6-C7", "length_angstrom": 1.535}
{"bond": "C7-C8", "length_angstrom": 1.502}
{"bond": "C8=C9", "length_angstrom": 1.333}
{"bond": "C7-C10", "length_angstrom": 1.502}
{"bond": "C10-C11", "length_angstrom": 1.460}
{"bond": "C11-O12", "length_angstrom": 1.432}
{"bond": "O12-C10", "length_angstrom": 1.430}

{"angle": "C1-C2-C3", "value_degrees": 124.6}
{"angle": "C2-C3-C4", "value_degrees": 110.2}
{"angle": "C2-C3-C6", "value_degrees": 110.8}
{"angle": "C4-C3-C6", "value_degrees": 109.1}
{"angle": "C3-C4-C5", "value_degrees": 124.5}
{"angle": "C3-C6-C7", "value_degrees": 115.0}
{"angle": "C6-C7-C8", "value_degrees": 112.1}
{"angle": "C6-C7-C10", "value_degrees": 108.9}
{"angle": "C8-C7-C10", "value_degrees": 112.7}
{"angle": "C7-C8-C9", "value_degrees": 126.0}
{"angle": "C7-C10-C11", "value_degrees": 121.8}
{"angle": "C7-C10-O12", "value_degrees": 115.2}
{"angle": "C11-C10-O12", "value_degrees": 59.4}
{"angle": "C10-C11-O12", "value_degrees": 59.3}

CS(=O)(=O)c1cnc(C2CC2)cn1

{"bond": "C1-S2", "length_angstrom": 1.762}
{"bond": "S2=O3", "length_angstrom": 1.434}
{"bond": "S2=O4", "length_angstrom": 1.430}
{"bond": "S2-C5", "length_angstrom": 1.778}
{"bond": "C5:C6", "length_angstrom": 1.387}
{"bond": "C6:N7", "length_angstrom": 1.334}
{"bond": "N7:C8", "length_angstrom": 1.335}
{"bond": "C8-C9", "length_angstrom": 1.472}
{"bond": "C9-C10", "length_angstrom": 1.512}
{"bond": "C10-C11", "length_angstrom": 1.490}
{"bond": "C8:C12", "length_angstrom": 1.403}
{"bond": "C12:N13", "length_angstrom": 1.326}
{"bond": "N13:C5", "length_angstrom": 1.331}
{"bond": "C11-C9", "length_angstrom": 1.512}

{"angle": "C1-S2-O3", "value_degrees": 109.2}
{"angle": "C1-S2-O4", "value_degrees": 108.2}
{"angle": "C1-S2-C5", "value_degrees": 102.8}
{"angle": "O3-S2-O4", "value_degrees": 120.3}
{"angle": "O3-S2-C5", "value_degrees": 106.5}
{"angle": "O4-S2-C5", "value_degrees": 108.4}
{"angle": "S2-C5-C6", "value_degrees": 120.2}
{"angle": "S2-C5-N13", "value_degrees": 116.8}
{"angle": "C6-C5-N13", "value_degrees": 123.0}
{"angle": "C5-C6-N7", "value_degrees": 121.0}
{"angle": "C6-N7-C8", "value_degrees": 117.1}
{"angle": "N7-C8-C9", "value_degrees": 118.4}
{"angle": "N7-C8-C12", "value_degrees": 120.8}
{"angle": "C9-C8-C12", "value_degrees": 120.8}